Enthalpies of homolysis, computed (gas phase, 298.15 K, some bonds left out, from a machine-learned potential, ±0.02 eV)

OCc1cccc(CC2CCC2)c1:

bond: radicals formed, enthalpy of homolysis (eV)
C-O: hydroxyl radical ([OH]) + [CH2]c1cccc(CC2CCC2)c1, 3.528
C-C: [CH2]O + [c]1cccc(CC2CCC2)c1, 4.293
C-C: OCc1c[c]ccc1 + [CH2]C1CCC1, 4.438
C-C: [CH2]c1cccc(CO)c1 + [CH]1CCC1, 3.423
O-H: [O]Cc1cccc(CC2CCC2)c1 + hydrogen atom ([H]), 4.556
C-H: O[CH]c1cccc(CC2CCC2)c1 + hydrogen atom ([H]), 3.614
C-H: OCc1[c]ccc(CC2CCC2)c1 + hydrogen atom ([H]), 4.895
C-H: OCc1c[c]cc(CC2CCC2)c1 + hydrogen atom ([H]), 4.875
C-H: OCc1cc[c]c(CC2CCC2)c1 + hydrogen atom ([H]), 4.886
C-H: OCc1cccc([CH]C2CCC2)c1 + hydrogen atom ([H]), 3.811
C-H: OCc1cccc(C[C]2CCC2)c1 + hydrogen atom ([H]), 4.267
C-H: OCc1cccc(CC2[CH]CC2)c1 + hydrogen atom ([H]), 4.355
C-H: OCc1cccc(CC2C[CH]C2)c1 + hydrogen atom ([H]), 4.338
C-H: OCc1[c]c(CC2CCC2)ccc1 + hydrogen atom ([H]), 4.905

CP(C)c1csnc1NC(=O)NC1CCNC2CCCCC2C1:

C-P: methyl radical ([CH3]) + C[P]c1csnc1NC(=O)NC1CCNC2CCCCC2C1, 3.047
C-P: C[P]C + O=C(Nc1[c]csn1)NC1CCNC2CCCCC2C1, 3.979
C-N: CP(C)c1[c]nsc1 + [NH]C(=O)NC1CCNC2CCCCC2C1, 4.713
C-N: CP(C)c1csnc1[NH] + O=[C]NC1CCNC2CCCCC2C1, 3.539
C-N: CP(C)c1csnc1N[C]=O + [NH]C1CCNC2CCCCC2C1, 4.297
C-H: [CH2]P(C)c1csnc1NC(=O)NC1CCNC2CCCCC2C1 + hydrogen atom ([H]), 4.273
C-H: CP(C)c1[c]snc1NC(=O)NC1CCNC2CCCCC2C1 + hydrogen atom ([H]), 5.042
N-H: CP(C)c1csnc1[N]C(=O)NC1CCNC2CCCCC2C1 + hydrogen atom ([H]), 4.258
N-H: CP(C)c1csnc1NC(=O)[N]C1CCNC2CCCCC2C1 + hydrogen atom ([H]), 4.614
C-H: CP(C)c1csnc1NC(=O)N[C]1CCNC2CCCCC2C1 + hydrogen atom ([H]), 3.923
C-H: CP(C)c1csnc1NC(=O)NC1[CH]CNC2CCCCC2C1 + hydrogen atom ([H]), 4.235
C-H: CP(C)c1csnc1NC(=O)NC1C[CH]NC2CCCCC2C1 + hydrogen atom ([H]), 3.973
N-H: CP(C)c1csnc1NC(=O)NC1CC[N]C2CCCCC2C1 + hydrogen atom ([H]), 4.096
C-H: CP(C)c1csnc1NC(=O)NC1CCN[C]2CCCCC2C1 + hydrogen atom ([H]), 3.967
C-H: CP(C)c1csnc1NC(=O)NC1CCNC2[CH]CCCC2C1 + hydrogen atom ([H]), 4.288
C-H: CP(C)c1csnc1NC(=O)NC1CCNC2C[CH]CCC2C1 + hydrogen atom ([H]), 4.297
C-H: CP(C)c1csnc1NC(=O)NC1CCNC2CC[CH]CC2C1 + hydrogen atom ([H]), 4.292
C-H: CP(C)c1csnc1NC(=O)NC1CCNC2CCC[CH]C2C1 + hydrogen atom ([H]), 4.299
C-H: CP(C)c1csnc1NC(=O)NC1CCNC2CCCC[C]2C1 + hydrogen atom ([H]), 4.109
C-H: CP(C)c1csnc1NC(=O)NC1[CH]C2CCCCC2NCC1 + hydrogen atom ([H]), 4.192

Cc1cc(C(=O)O)cc(N(C)C)c1:

C-C: methyl radical ([CH3]) + CN(C)c1c[c]cc(C(=O)O)c1, 4.473
C-C: Cc1c[c]cc(N(C)C)c1 + O=[C]O, 4.645
C-O: Cc1cc([C]=O)cc(N(C)C)c1 + hydroxyl radical ([OH]), 4.738
C-N: Cc1c[c]cc(C(=O)O)c1 + C[N]C, 4.127
C-N: C[N]c1cc(C)cc(C(=O)O)c1 + methyl radical ([CH3]), 3.064
C-H: [CH2]c1cc(C(=O)O)cc(N(C)C)c1 + hydrogen atom ([H]), 3.920
C-H: Cc1[c]c(C(=O)O)cc(N(C)C)c1 + hydrogen atom ([H]), 4.975
O-H: Cc1cc(C([O])=O)cc(N(C)C)c1 + hydrogen atom ([H]), 4.719
C-H: Cc1cc(C(=O)O)[c]c(N(C)C)c1 + hydrogen atom ([H]), 4.890
C-H: [CH2]N(C)c1cc(C)cc(C(=O)O)c1 + hydrogen atom ([H]), 3.930
C-H: Cc1[c]c(N(C)C)cc(C(=O)O)c1 + hydrogen atom ([H]), 4.822